Reaction thermochemistry (calculated, gas phase, 298.15 K, ±0.5 to 1 kcal/mol)

reaction	ΔH (kcal/mol)
COc1cc(OC(C)=O)nc([N+](=O)[O-])n1 + 3 hydrogen ([H][H]) = COc1cc(OC(C)=O)nc(N)n1 + 2 water (O)	-126.4
COc1cc(OC(C)=O)nc([N+](=O)[O-])n1 + water (O) = acetic acid (CC(=O)O) + COc1cc(O)nc([N+](=O)[O-])n1	-8.7
COc1cc(OC(C)=O)nc([N+](=O)[O-])n1 + methane (C) = ethane (CC) + COc1cc(OC=O)nc([N+](=O)[O-])n1	10.3
COc1cc(OC(C)=O)nc([N+](=O)[O-])n1 + chlorine (ClCl) = COc1cc(OC(=O)CCl)nc([N+](=O)[O-])n1 + hydrogen chloride (Cl)	-21.8
COc1cc(OC(C)=O)nc([N+](=O)[O-])n1 + nitric acid (O[N+](=O)[O-]) = COc1nc([N+](=O)[O-])nc(OC(C)=O)c1[N+](=O)[O-] + water (O)	-17.9
COc1cc(OC(C)=O)nc([N+](=O)[O-])n1 + chlorine (ClCl) = COc1nc([N+](=O)[O-])nc(OC(C)=O)c1Cl + hydrogen chloride (Cl)	-24.7
COc1cc(OC(C)=O)nc([N+](=O)[O-])n1 + chlorine (ClCl) = CC(=O)Oc1cc(OCCl)nc([N+](=O)[O-])n1 + hydrogen chloride (Cl)	-27.5
C#CCOC(C)=N + chlorine (ClCl) = C#CC(Cl)OC(C)=N + hydrogen chloride (Cl)	-27.0
C#CCOC(C)=N + methane (C) = propyne (C#CC) + COC(C)=N	0.7
C#CCOC(C)=N + hydrogen ([H][H]) = C#CCOC(C)N	-13.1
C#CCOC(C)=N + chlorine (ClCl) = C#CCOC(=N)CCl + hydrogen chloride (Cl)	-25.8
C#CCOC(C)=N + hydrogen ([H][H]) = C=CCOC(C)=N	-42.6
C#CCOC(C)=N + methane (C) = acetylene (C#C) + CCOC(C)=N	2.9
O=CCNC(=O)NCF + methanol (CO) = COC(O)CNC(=O)NCF	-12.9
O=CCNC(=O)NCF + water (O) = NCC=O + O=C(O)NCF	4.3
O=CCNC(=O)NCF + hydroxylamine (NO) = O=C(NCF)NCC=NO + water (O)	-11.5
O=CCNC(=O)NCF + hydrogen cyanide (C#N) = N#CC(O)CNC(=O)NCF	-15.3
O=CCNC(=O)NCF + methane (C) = acetaldehyde (CC=O) + CNC(=O)NCF	4.4
O=CCNC(=O)NCF + hydrogen ([H][H]) = O=C(NCF)NCCO	-18.2
O=CCNC(=O)NCF + chlorine (ClCl) = O=CC(Cl)NC(=O)NCF + hydrogen chloride (Cl)	-28.1
O=CCNC(=O)NCF + methane (C) = formaldehyde (C=O) + CCNC(=O)NCF	10.7
COC(N)C(=O)NCCC#N + chlorine (ClCl) = N#CCCNC(=O)C(N)OCCl + hydrogen chloride (Cl)	-31.9
COC(N)C(=O)NCCC#N + methane (C) = acetonitrile (CC#N) + CCNC(=O)C(N)OC	2.6
COC(N)C(=O)NCCC#N + water (O) = COC(N)C(=O)O + N#CCCN	10.4
COC(N)C(=O)NCCC#N + water (O) = COC(N)C(=O)NCCC(N)=O	-18.2
COC(N)C(=O)NCCC#N + methane (C) = CC(=O)NCCC#N + COCN	5.3
COC(N)C(=O)NCCC#N + chlorine (ClCl) = COC(N)C(=O)NCC(Cl)C#N + hydrogen chloride (Cl)	-23.6
C#Cc1ccc(CO)o1 + nitric acid (O[N+](=O)[O-]) = C#Cc1oc(CO)cc1[N+](=O)[O-] + water (O)	-24.9
C#Cc1ccc(CO)o1 + methane (C) = acetylene (C#C) + Cc1ccc(CO)o1	5.2
C#Cc1ccc(CO)o1 + chlorine (ClCl) = C#Cc1ccc(C(O)Cl)o1 + hydrogen chloride (Cl)	-31.3
C#Cc1ccc(CO)o1 + hydrogen ([H][H]) = C=Cc1ccc(CO)o1	-44.2
C#Cc1ccc(CO)o1 = C#Cc1ccc(C=O)o1 + hydrogen ([H][H])	15.7
C#Cc1ccc(CO)o1 + nitric acid (O[N+](=O)[O-]) = C#Cc1cc([N+](=O)[O-])c(CO)o1 + water (O)	-28.1
C#Cc1ccc(CO)o1 + chlorine (ClCl) = C#Cc1oc(CO)cc1Cl + hydrogen chloride (Cl)	-26.0
C#Cc1ccc(CO)o1 + methane (C) = C#Cc1ccc(C)o1 + methanol (CO)	3.4
O=C(OC[N+](=O)[O-])c1cccc(C(F)(F)F)c1 + nitric acid (O[N+](=O)[O-]) = O=C(OC[N+](=O)[O-])c1cc([N+](=O)[O-])cc(C(F)(F)F)c1 + water (O)	-26.7
O=C(OC[N+](=O)[O-])c1cccc(C(F)(F)F)c1 + water (O) = O=C(O)c1cccc(C(F)(F)F)c1 + O=[N+]([O-])CO	-0.4
O=C(OC[N+](=O)[O-])c1cccc(C(F)(F)F)c1 + chlorine (ClCl) = O=C(OC(Cl)[N+](=O)[O-])c1cccc(C(F)(F)F)c1 + hydrogen chloride (Cl)	-22.9
O=C(OC[N+](=O)[O-])c1cccc(C(F)(F)F)c1 + chlorine (ClCl) = O=C(OC[N+](=O)[O-])c1cccc(C(F)(F)F)c1Cl + hydrogen chloride (Cl)	-20.8
O=C(OC[N+](=O)[O-])c1cccc(C(F)(F)F)c1 + 3 hydrogen ([H][H]) = NCOC(=O)c1cccc(C(F)(F)F)c1 + 2 water (O)	-111.6
O=C(OC[N+](=O)[O-])c1cccc(C(F)(F)F)c1 + nitric acid (O[N+](=O)[O-]) = O=C(OC[N+](=O)[O-])c1cc(C(F)(F)F)ccc1[N+](=O)[O-] + water (O)	-21.3
O=C(OC[N+](=O)[O-])c1cccc(C(F)(F)F)c1 + methane (C) = Cc1cccc(C(=O)OC[N+](=O)[O-])c1 + fluoroform (FC(F)F)	3.8
O=C(OC[N+](=O)[O-])c1cccc(C(F)(F)F)c1 + chlorine (ClCl) = O=C(OC[N+](=O)[O-])c1ccc(Cl)c(C(F)(F)F)c1 + hydrogen chloride (Cl)	-25.8
CCCCC(C)C1CC1 + methane (C) = isopropylcyclopropane (CC(C)C1CC1) + butane (CCCC)	2.3
CCCCC(C)C1CC1 + methane (C) = propane (CCC) + CCC(C)C1CC1	2.8
CCCCC(C)C1CC1 + hydrogen ([H][H]) = CCCCC(C)C(C)C	-35.5
CCCCC(C)C1CC1 + chlorine (ClCl) = CC(CCCCCl)C1CC1 + hydrogen chloride (Cl)	-28.8
CCCCC(C)C1CC1 + chlorine (ClCl) = CCCCC(CCl)C1CC1 + hydrogen chloride (Cl)	-28.7
CCCCC(C)C1CC1 + hydrogen ([H][H]) = CCCCC(C)CCC	-34.6
C=Cc1cccc2ccc(C=O)cc12 + hydrogen bromide (Br) = CC(Br)c1cccc2ccc(C=O)cc12	-16.6
C=Cc1cccc2ccc(C=O)cc12 + 1,3-butadiene (C=CC=C) = O=Cc1ccc2cccc(C3CC=CCC3)c2c1	-37.9
C=Cc1cccc2ccc(C=O)cc12 + nitric acid (O[N+](=O)[O-]) = C=Cc1cccc2c([N+](=O)[O-])cc(C=O)cc12 + water (O)	-24.7
C=Cc1cccc2ccc(C=O)cc12 + hydrogen cyanide (C#N) = C=Cc1cccc2ccc(C(O)C#N)cc12	-8.1
C=Cc1cccc2ccc(C=O)cc12 + methylamine (CN) = C=Cc1cccc2ccc(C=NC)cc12 + water (O)	-5.3
C=Cc1cccc2ccc(C=O)cc12 + nitric acid (O[N+](=O)[O-]) = C=Cc1cccc2ccc(C=O)c([N+](=O)[O-])c12 + water (O)	-19.5
C=Cc1cccc2ccc(C=O)cc12 + hydrogen bromide (Br) = O=Cc1ccc2cccc(CCBr)c2c1	-15.9
C=Cc1cccc2ccc(C=O)cc12 + chlorine (ClCl) = C=Cc1cccc2ccc(C=O)c(Cl)c12 + hydrogen chloride (Cl)	-20.8